# Computed conformers of CN(C)c1ccc(CO)s1 (isolated molecules, atoms numbered as in the SMILES, hydrogens last, from a machine-learned potential, ±0.1 kcal/mol)

{"conformer": "1", "shape": "C1-N2-C4-C5 16°; C6-C7-C8-O9 -115°; C7-C8-O9-H21 47°", "relative_energy_kcal_per_mol": 0.00}
{"conformer": "2", "shape": "C1-N2-C4-C5 -11°; C6-C7-C8-O9 -90°; C7-C8-O9-H21 -45°", "relative_energy_kcal_per_mol": 0.86}
{"conformer": "3", "shape": "C1-N2-C4-C5 11°; C6-C7-C8-O9 -5°; C7-C8-O9-H21 174°", "relative_energy_kcal_per_mol": 2.83}